# Reaction energies, computed (isolated molecules, 298.15 K, ±4 kJ/mol)

| reaction | type | reaction enthalpy (kJ/mol) | Gibbs energy of reaction (kJ/mol) | log10 K |
| --- | --- | --- | --- | --- |
| O=NC(CCC(=O)O)c1ccccc1 + chlorine (ClCl) -> O=NC(c1ccccc1)C(Cl)CC(=O)O + hydrogen chloride (Cl) | chlorination of a saturated carbon | -116.8 | -112.0 | 19.6 |